**Effects of one substituent, calculated (isolated molecules, 298.15 K, from a machine-learned potential, ±0.6 kcal/mol)**

**Bond dissociation enthalpy**

substituent,molecule,product,bond dissociation enthalpy (kcal/mol)
isopropyl,COC(=O)C(NC(=O)c1ccccc1)C(C)C,COC(=O)C([NH])C(C)C + O=[C]c1ccccc1,97.9
amino,COC(=O)C(N)NC(=O)c1ccccc1,COC(=O)C([NH])N + O=[C]c1ccccc1,98.3
mercapto,COC(=O)C(S)NC(=O)c1ccccc1,COC(=O)C([NH])S + O=[C]c1ccccc1,96.1
cyclopropyl,COC(=O)C(NC(=O)c1ccccc1)C1CC1,COC(=O)C([NH])C1CC1 + O=[C]c1ccccc1,97.8
methylthio,COC(=O)C(NC(=O)c1ccccc1)SC,COC(=O)C([NH])SC + O=[C]c1ccccc1,95.5

**Deprotonation enthalpy**

substituent,molecule,product,deprotonation enthalpy (kcal/mol)
nitro,CC(=O)OCC(O)C[N+](=O)[O-],CC(=O)OCC(O)[CH-][N+](=O)[O-],342.1
methylsulfonyl,CC(=O)OCC(O)CS(C)(=O)=O,CC(=O)OCC(O)[CH-]S(C)(=O)=O,358.6
carboxy,CC(=O)OCC(O)CC(=O)O,CC(=O)OCC(O)[CH-]C(=O)O,354.7
formyl,CC(=O)OCC(O)CC=O,CC(=O)OCC(O)[CH-]C=O,349.5
acetyl,CC(=O)CC(O)COC(C)=O,CC(=O)[CH-]C(O)COC(C)=O,352.0

**Proton affinity**

substituent,molecule,product,proton affinity (kcal/mol)
acetyl,CC(=O)CC(=O)Nc1cccc(C(F)(F)F)c1,CC(=O)CC(=[OH+])Nc1cccc(C(F)(F)F)c1,211.8
carboxy,O=C(O)CC(=O)Nc1cccc(C(F)(F)F)c1,O=C(O)CC(=[OH+])Nc1cccc(C(F)(F)F)c1,209.1
cyclopropyl,O=C(CC1CC1)Nc1cccc(C(F)(F)F)c1,[OH+]=C(CC1CC1)Nc1cccc(C(F)(F)F)c1,211.3
bromo,O=C(CBr)Nc1cccc(C(F)(F)F)c1,[OH+]=C(CBr)Nc1cccc(C(F)(F)F)c1,201.5
ethyl,CCCC(=O)Nc1cccc(C(F)(F)F)c1,CCCC(=[OH+])Nc1cccc(C(F)(F)F)c1,209.2